Conformers, computed (gas phase, atoms numbered as in the SMILES, hydrogens last, ±0.004 eV)

**Cc1ccc(CSCc2ccncc2)cc1**

conformer: shape | relative energy (eV)
1: C4-C5-C6-S7 -125°; C5-C6-S7-C8 59°; C6-S7-C8-C9 61°; S7-C8-C9-C10 -123° | 0.000
2: C4-C5-C6-S7 -126°; C5-C6-S7-C8 59°; C6-S7-C8-C9 61°; S7-C8-C9-C10 57° | 0.000
3: C4-C5-C6-S7 -122°; C5-C6-S7-C8 52°; C6-S7-C8-C9 -83°; S7-C8-C9-C10 -51° | 0.017
4: C4-C5-C6-S7 -117°; C5-C6-S7-C8 78°; C6-S7-C8-C9 -62°; S7-C8-C9-C10 135° | 0.045

**N[C@H]1C[C@H]2[C@@H](C1)[C@H]2O[C@H]1NC[C@@H](OC(=O)O)[C@H]2NCO[C@H]21**

1: H22-N1-C2-C3 67°; C5-C7-O8-C9 156°; C7-O8-C9-N10 74°; C11-C12-O13-C14 -78°; C12-O13-C14-O15 1° | 0.000
2: H22-N1-C2-C3 -50°; C5-C7-O8-C9 -100°; C7-O8-C9-N10 60°; C11-C12-O13-C14 -82°; C12-O13-C14-O15 -1°; O8 on C9 equatorial; O13 on C12 axial; N18 on C17 equatorial; O20 on C21 axial | 0.028
3: H22-N1-C2-C3 -69°; C5-C7-O8-C9 -91°; C7-O8-C9-N10 98°; C11-C12-O13-C14 -136°; C12-O13-C14-O15 13° | 0.058
4: H22-N1-C2-C3 69°; C5-C7-O8-C9 -86°; C7-O8-C9-N10 108°; C11-C12-O13-C14 -80°; C12-O13-C14-O15 -1° | 0.072
5: H22-N1-C2-C3 63°; C5-C7-O8-C9 -141°; C7-O8-C9-N10 157°; C11-C12-O13-C14 -78°; C12-O13-C14-O15 -180° | 0.150

**C[C@H](CC1CC1)OC(=O)CC(F)(F)F**

1: C1-C2-C3-C4 179°; C2-C3-C4-C5 -81°; C1-C2-O7-C8 -84°; C2-O7-C8-O9 3°; O7-C8-C10-C11 84° | 0.000
2: C1-C2-C3-C4 -177°; C2-C3-C4-C5 159°; C1-C2-O7-C8 -142°; C2-O7-C8-O9 6°; O7-C8-C10-C11 173° | 0.002
3: C1-C2-C3-C4 177°; C2-C3-C4-C5 -82°; C1-C2-O7-C8 -81°; C2-O7-C8-O9 -3°; O7-C8-C10-C11 -91° | 0.014
4: C1-C2-C3-C4 70°; C2-C3-C4-C5 79°; C1-C2-O7-C8 -156°; C2-O7-C8-O9 1°; O7-C8-C10-C11 -180° | 0.018
5: C1-C2-C3-C4 -179°; C2-C3-C4-C5 88°; C1-C2-O7-C8 -139°; C2-O7-C8-O9 2°; O7-C8-C10-C11 -88° | 0.020